## Computed heats of reaction (isolated molecules, 298.15 K, ±1.8 to 4 kJ/mol)

reaction                                                                                             type                                              reaction enthalpy (kJ/mol)
COc1ccc(CC(=O)COC(C)=O)cc1 + hydrogen, [H][H] → COc1ccc(CC(O)COC(C)=O)cc1                            hydrogenation of the C=O bond                     -71
COc1ccc(CC(=O)COC(C)=O)cc1 + water, O → COc1ccc(CC(O)(O)COC(C)=O)cc1                                 hydration of the carbonyl group                   -32
COc1ccc(CC(=O)COC(C)=O)cc1 + chlorine, ClCl → COc1ccc(CC(=O)COC(C)=O)cc1Cl + hydrogen chloride, Cl   chlorination of the aromatic ring                 -115
COc1ccc(CC(=O)COC(C)=O)cc1 + methylamine, CN → CN=C(COC(C)=O)Cc1ccc(OC)cc1 + water, O                imine formation with methylamine                  -6
C=CC(=O)OCC#N + water, O → N#CCOC(=O)CCO                                                             addition of water to the C=C bond                 -43
C=CC(=O)OCC#N + water, O → acrylic acid, C=CC(=O)O + N#CCO                                           hydrolysis of the C(=O)-O bond                    10
C=CC(=O)OCC#N + bromine, BrBr → N#CCOC(=O)C(Br)CBr                                                   addition of bromine to the C=C bond               -100
C=CC(=O)OCC#N + hydrogen chloride, Cl → CC(Cl)C(=O)OCC#N                                             addition of hydrogen chloride to the C=C bond     -51
[N-]=[N+]=CC1CCCC(F)C1 + water, O → OCC1CCCC(F)C1 + nitrogen, N#N                                    exchange of diazo nitrogen for water              -241
[N-]=[N+]=CC1CCCC(F)C1 + chlorine, ClCl → [N-]=[N+]=CC1CC(F)CCC1Cl + hydrogen chloride, Cl           chlorination of a saturated carbon                -134
[N-]=[N+]=CC1CCCC(F)C1 + chlorine, ClCl → [N-]=[N+]=CC1CC(F)CC(Cl)C1 + hydrogen chloride, Cl         chlorination of a saturated carbon                -128
[N-]=[N+]=CC1CCCC(F)C1 + methane, C → diazomethane, C=[N+]=[N-] + CC1CCCC(F)C1                       exchange of groups with methane                   9
CC(=O)OCS(=O)(=O)NCN(C)C + water, O → acetic acid, CC(=O)O + CN(C)CNS(=O)(=O)CO                      hydrolysis of the C(=O)-O bond                    -1
CC(=O)OCS(=O)(=O)NCN(C)C + chlorine, ClCl → CC(=O)OCS(=O)(=O)NCN(C)CCl + hydrogen chloride, Cl       chlorination of a saturated carbon                -131
CC(=O)OCS(=O)(=O)NCN(C)C + chlorine, ClCl → CC(=O)OC(Cl)S(=O)(=O)NCN(C)C + hydrogen chloride, Cl     chlorination of a saturated carbon                -104
CC(=O)OCS(=O)(=O)NCN(C)C + methane, C → ethane, CC + CN(C)CNS(=O)(=O)COC=O                           exchange of groups with methane                   58
C=CCC(=O)OCc1ccc(N)cc1 + nitric acid, O[N+](=O)[O-] → C=CCC(=O)OCc1ccc(N)cc1[N+](=O)[O-] + water, O  nitration of the aromatic ring with nitric acid   -116
C=CCC(=O)OCc1ccc(N)cc1 + bromine, BrBr → Nc1ccc(COC(=O)CC(Br)CBr)cc1                                 addition of bromine to the C=C bond               -126
C=CCC(=O)OCc1ccc(N)cc1 + water, O → CC(O)CC(=O)OCc1ccc(N)cc1                                         addition of water to the C=C bond                 -66
C=CCC(=O)OCc1ccc(N)cc1 + chlorine, ClCl → C=CCC(=O)OCc1ccc(N)cc1Cl + hydrogen chloride, Cl           chlorination of the aromatic ring                 -124
propynylcyclopropane, CC#CC1CC1 + hydrogen, [H][H] → CC#CC(C)C                                       opening of the three-membered ring with hydrogen  -156
propynylcyclopropane, CC#CC1CC1 + hydrogen, [H][H] → CC#CCCC                                         opening of the three-membered ring with hydrogen  -152
propynylcyclopropane, CC#CC1CC1 + chlorine, ClCl → ClCC#CC1CC1 + hydrogen chloride, Cl               chlorination of a saturated carbon                -102
propynylcyclopropane, CC#CC1CC1 + hydrogen, [H][H] → CC=CC1CC1                                       hydrogenation of the C#C bond to C=C              -159
CCc1nc(Cl)cs1 + nitric acid, O[N+](=O)[O-] → CCc1nc(Cl)c([N+](=O)[O-])s1 + water, O                  nitration of the aromatic ring with nitric acid   -89
CCc1nc(Cl)cs1 + chlorine, ClCl → ClCCc1nc(Cl)cs1 + hydrogen chloride, Cl                             chlorination of a saturated carbon                -118
CCc1nc(Cl)cs1 + chlorine, ClCl → CCc1nc(Cl)c(Cl)s1 + hydrogen chloride, Cl                           chlorination of the aromatic ring                 -100
CCc1nc(Cl)cs1 + methane, C → ethane, CC + Cc1nc(Cl)cs1                                               exchange of groups with methane                   12
COC(=O)C1CC(C)OC1=O + chlorine, ClCl → COC(=O)C1C(=O)OC(C)C1Cl + hydrogen chloride, Cl               chlorination of a saturated carbon                -119
COC(=O)C1CC(C)OC1=O + water, O → CC1CC(C(=O)O)C(=O)O1 + methanol, CO                                 hydrolysis of the C(=O)-O bond                    17
COC(=O)C1CC(C)OC1=O + methane, C → CC1CC(C)C(=O)O1 + methyl formate, COC=O                           exchange of groups with methane                   27
COC(=O)C1CC(C)OC1=O + chlorine, ClCl → COC(=O)C1(Cl)CC(C)OC1=O + hydrogen chloride, Cl               chlorination of a saturated carbon                -101